# Calculated electron affinities of radicals (gas phase, 298.15 K, ±0.02 eV)

radical	anion	electron affinity (eV)
[CH2]C(=O)OCCCCSC	[CH2-]C(=O)OCCCCSC	2.121